Bond dissociation enthalpies of CNC(=O)CC(=O)OO, computed (isolated molecules, 298.15 K, some bonds left out, ±2 kJ/mol):

bond	radicals formed	bond dissociation enthalpy (kJ/mol)
O-O	CNC(=O)CC([O])=O + hydroxyl radical, [OH]	196
C-O	CNC(=O)C[C]=O + [O]O	345
C-C	CN[C]=O + [CH2]C(=O)OO	350
C-H	CNC(=O)[CH]C(=O)OO + hydrogen atom, [H]	389
C-H	[CH2]NC(=O)CC(=O)OO + hydrogen atom, [H]	392
O-H	CNC(=O)CC(=O)O[O] + hydrogen atom, [H]	408
C-N	methyl radical, [CH3] + [NH]C(=O)CC(=O)OO	409
C-N	C[NH] + O=[C]CC(=O)OO	419
N-H	C[N]C(=O)CC(=O)OO + hydrogen atom, [H]	455